## Conformers, computed (gas phase, atoms numbered as in the SMILES, hydrogens last, from a machine-learned potential, ±0.4 kJ/mol)

### N#C[C@H](Cc1ccncc1)C1CCC1

conformer	shape	energy above the lowest (kJ/mol)
1	C2-C3-C4-C5 173°; C3-C4-C5-C6 -74°; C2-C3-C11-C12 -50°	0.00
2	C2-C3-C4-C5 -66°; C3-C4-C5-C6 -100°; C2-C3-C11-C12 -171°	0.98
3	C2-C3-C4-C5 64°; C3-C4-C5-C6 -87°; C2-C3-C11-C12 56°	1.10
4	C2-C3-C4-C5 66°; C3-C4-C5-C6 -88°; C2-C3-C11-C12 -169°	1.60
5	C2-C3-C4-C5 -71°; C3-C4-C5-C6 -104°; C2-C3-C11-C12 -60°	1.74

### CC[C@H]1[C@H](Cn2cc(C)nn2)CC[C@@H]2CCC[C@H]21

conformer	shape	energy above the lowest (kJ/mol)
1	C1-C2-C3-C4 59°; C3-C4-C5-N6 177°; C4-C5-N6-C7 -68°; C2 on C3 axial; C5 on C4 axial; C15 on C14 equatorial; C17 on C18 equatorial	0.00
2	C1-C2-C3-C4 63°; C3-C4-C5-N6 57°; C4-C5-N6-C7 -108°; C2 on C3 axial; C5 on C4 axial; C15 on C14 equatorial; C17 on C18 equatorial	0.84
3	C1-C2-C3-C4 140°; C3-C4-C5-N6 56°; C4-C5-N6-C7 -109°; C2 on C3 axial; C5 on C4 axial; C15 on C14 equatorial; C17 on C18 equatorial	4.33
4	C1-C2-C3-C4 75°; C3-C4-C5-N6 -57°; C4-C5-N6-C7 -87°; C2 on C3 axial; C5 on C4 axial; C15 on C14 equatorial; C17 on C18 equatorial	10.75
5	C1-C2-C3-C4 152°; C3-C4-C5-N6 170°; C4-C5-N6-C7 -68°	17.79

### CC[C@H]1[C@@H](Cn2cc(C)nn2)CC[C@H]2CCC[C@H]21

conformer	shape	energy above the lowest (kJ/mol)
1	C1-C2-C3-C4 64°; C3-C4-C5-N6 180°; C4-C5-N6-C7 70°	0.00
2	C1-C2-C3-C4 64°; C3-C4-C5-N6 -176°; C4-C5-N6-C7 -108°	1.50
3	C1-C2-C3-C4 170°; C3-C4-C5-N6 -178°; C4-C5-N6-C7 -105°	1.98
4	C1-C2-C3-C4 146°; C3-C4-C5-N6 -58°; C4-C5-N6-C7 103°	2.79
5	C1-C2-C3-C4 167°; C3-C4-C5-N6 65°; C4-C5-N6-C7 -113°; C2 on C3 equatorial; C5 on C4 axial; C15 on C14 equatorial; C17 on C18 axial	5.69

### c1c[nH]c(N[C@]23CNCC[C@@H]2Nc2nn[nH]c23)c1

conformer	shape	energy above the lowest (kJ/mol)
1	N3-C4-N5-C6 -101°; C4-N5-C6-C7 -91°; N5 on C6 axial; C17 on C6 equatorial; N12 on C11 equatorial; hydrogen bond N5-H···N8 2.25 Å	0.00
2	N3-C4-N5-C6 77°; C4-N5-C6-C7 165°; N5 on C6 axial; C17 on C6 equatorial; N12 on C11 equatorial; hydrogen bond N5-H···N8 2.23 Å	3.59
3	N3-C4-N5-C6 -51°; C4-N5-C6-C7 -169°; N5 on C6 axial; C17 on C6 equatorial; N12 on C11 equatorial	6.87
4	N3-C4-N5-C6 -162°; C4-N5-C6-C7 -79°; N5 on C6 axial; C17 on C6 equatorial; N12 on C11 equatorial	9.13
5	N3-C4-N5-C6 -93°; C4-N5-C6-C7 -88°; N5 on C6 axial; C17 on C6 equatorial; N12 on C11 equatorial	14.33

### C[C@H](CO)O[C@H]1C[C@H](C(N)=O)CN1

conformer	shape	energy above the lowest (kJ/mol)
1	C1-C2-C3-O4 166°; C2-C3-O4-H20 48°; C1-C2-O5-C6 -145°; C2-O5-C6-C7 165°; C7-C8-C9-N10 134°; hydrogen bond O4-H···N13 1.85 Å	0.00
2	C1-C2-C3-O4 171°; C2-C3-O4-H20 26°; C1-C2-O5-C6 -130°; C2-O5-C6-C7 175°; C7-C8-C9-N10 124°; hydrogen bond O4-H···N13 1.87 Å	4.27
3	C1-C2-C3-O4 168°; C2-C3-O4-H20 173°; C1-C2-O5-C6 -127°; C2-O5-C6-C7 166°; C7-C8-C9-N10 -67°; hydrogen bond N10-H···N13 2.17 Å; hydrogen bond N13-H···O4 2.11 Å	9.31
4	C1-C2-C3-O4 -63°; C2-C3-O4-H20 -52°; C1-C2-O5-C6 -82°; C2-O5-C6-C7 176°; C7-C8-C9-N10 142°	11.65
5	C1-C2-C3-O4 168°; C2-C3-O4-H20 67°; C1-C2-O5-C6 -165°; C2-O5-C6-C7 154°; C7-C8-C9-N10 138°; hydrogen bond O4-H···N13 1.89 Å	11.83

### C[C@H](CO)O[C@@H]1C[C@H](C(N)=O)CN1

conformer	shape	energy above the lowest (kJ/mol)
1	C1-C2-C3-O4 -179°; C2-C3-O4-H20 56°; C1-C2-O5-C6 -106°; C2-O5-C6-C7 -180°; C7-C8-C9-N10 -46°; hydrogen bond N10-H···O5 2.04 Å	0.00
2	C1-C2-C3-O4 -63°; C2-C3-O4-H20 -77°; C1-C2-O5-C6 -126°; C2-O5-C6-C7 -75°; C7-C8-C9-N10 89°; hydrogen bond O4-H···O11 2.00 Å	5.63
3	C1-C2-C3-O4 -63°; C2-C3-O4-H20 -57°; C1-C2-O5-C6 -90°; C2-O5-C6-C7 -76°; C7-C8-C9-N10 168°	9.59
4	C1-C2-C3-O4 -63°; C2-C3-O4-H20 -53°; C1-C2-O5-C6 -84°; C2-O5-C6-C7 -79°; C7-C8-C9-N10 -87°; hydrogen bond N10-H···N13 2.17 Å	10.72
5	C1-C2-C3-O4 -50°; C2-C3-O4-H20 -53°; C1-C2-O5-C6 41°; C2-O5-C6-C7 -171°; C7-C8-C9-N10 -177°; hydrogen bond O4-H···N13 1.87 Å	15.69